Enthalpies of homolysis of CS(=O)C(F)C[N+](=O)[O-] (calculated, gas phase, 298.15 K, machine-learned potential, ±2 kJ/mol)

| bond | radicals formed | enthalpy of homolysis (kJ/mol) |
| --- | --- | --- |
| C-F | CS(=O)[CH]C[N+](=O)[O-] + [F] | 446.0 |
| C-H | [CH2]S(=O)C(F)C[N+](=O)[O-] + [H] | 427.2 |
| C-H | CS(=O)C(F)[CH][N+](=O)[O-] + [H] | 411.8 |
| C-H | CS(=O)[C](F)C[N+](=O)[O-] + [H] | 407.3 |
| C-C | CS(=O)[CH]F + [CH2][N+](=O)[O-] | 376.4 |
| C-N | [CH2]C(F)S(C)=O + O=[N+][O-] | 239.2 |
| C-S | [CH3] + O=[S]C(F)C[N+](=O)[O-] | 235.3 |
| C-S | C[S]=O + O=[N+]([O-])C[CH]F | 210.3 |